Conformers, calculated (gas phase, atoms numbered as in the SMILES, hydrogens last, ±0.1 kcal/mol)

CC(=O)Nc1cocc1Cc1ccccc1

conformer,shape,ΔE (kcal/mol)
1,C1-C2-N4-C5 176°; C2-N4-C5-C6 -1°; C8-C9-C10-C11 -132°; C9-C10-C11-C12 -128°,0.00
2,C1-C2-N4-C5 179°; C2-N4-C5-C6 -4°; C8-C9-C10-C11 -129°; C9-C10-C11-C12 -127°,0.05
3,C1-C2-N4-C5 -170°; C2-N4-C5-C6 -134°; C8-C9-C10-C11 -128°; C9-C10-C11-C12 47°,1.85
4,C1-C2-N4-C5 -2°; C2-N4-C5-C6 -39°; C8-C9-C10-C11 -121°; C9-C10-C11-C12 -136°,3.90

COP(=O)(OC)Oc1ncccc1OC(C)=O

conformer,shape,ΔE (kcal/mol)
1,C1-O2-P3-O4 -51°; O2-P3-O5-C6 -58°; O2-P3-O7-C8 -177°; P3-O7-C8-N9 -101°; C12-C13-O14-C15 61°,0.00
2,C1-O2-P3-O4 53°; O2-P3-O5-C6 150°; O2-P3-O7-C8 -179°; P3-O7-C8-N9 -21°; C12-C13-O14-C15 -112°,0.79
3,C1-O2-P3-O4 52°; O2-P3-O5-C6 167°; O2-P3-O7-C8 71°; P3-O7-C8-N9 -28°; C12-C13-O14-C15 114°,0.80
4,C1-O2-P3-O4 -177°; O2-P3-O5-C6 172°; O2-P3-O7-C8 -68°; P3-O7-C8-N9 2°; C12-C13-O14-C15 114°,1.35
5,C1-O2-P3-O4 45°; O2-P3-O5-C6 -71°; O2-P3-O7-C8 118°; P3-O7-C8-N9 -85°; C12-C13-O14-C15 -113°,1.40

CCc1nccc(NCC=O)c1OC(=O)[C@H]1O[C@H]1/C=N\O

conformer,shape,ΔE (kcal/mol)
1,C1-C2-C3-N4 100°; C6-C7-N8-C9 -9°; C7-N8-C9-C10 176°; N8-C9-C10-O11 1°; C7-C12-O13-C14 94°; hydrogen bond N8-H···N20 2.26 Å; hydrogen bond O21-H···O11 1.87 Å,0.00
2,C1-C2-C3-N4 -94°; C6-C7-N8-C9 13°; C7-N8-C9-C10 -155°; N8-C9-C10-O11 -112°; C7-C12-O13-C14 -90°; hydrogen bond O21-H···O11 2.15 Å,2.96
3,C1-C2-C3-N4 -71°; C6-C7-N8-C9 -2°; C7-N8-C9-C10 -97°; N8-C9-C10-O11 -118°; C7-C12-O13-C14 -98°; hydrogen bond O21-H···O11 2.15 Å,3.39
4,C1-C2-C3-N4 -7°; C6-C7-N8-C9 -21°; C7-N8-C9-C10 -60°; N8-C9-C10-O11 157°; C7-C12-O13-C14 -85°,3.98
5,C1-C2-C3-N4 99°; C6-C7-N8-C9 -12°; C7-N8-C9-C10 77°; N8-C9-C10-O11 -154°; C7-C12-O13-C14 101°,5.01

CC(=O)Nc1nc(C(C)(C)C)cs1

conformer,shape,ΔE (kcal/mol)
1,C1-C2-N4-C5 -178°; C2-N4-C5-N6 180°; N6-C7-C8-C9 -60°,0.00
2,C1-C2-N4-C5 -177°; C2-N4-C5-N6 179°; N6-C7-C8-C9 -2°,2.28
3,C1-C2-N4-C5 0°; C2-N4-C5-N6 0°; N6-C7-C8-C9 -179°,3.90
4,C1-C2-N4-C5 0°; C2-N4-C5-N6 -179°; N6-C7-C8-C9 -180°,4.32
5,C1-C2-N4-C5 1°; C2-N4-C5-N6 -1°; N6-C7-C8-C9 -120°,6.34

NS(=O)(=O)c1cc(Br)c2nnsc2c1

conformer,shape,ΔE (kcal/mol)
1,H15-N1-S2-O3 -125°; N1-S2-C5-C6 -75°,0.00
2,H15-N1-S2-O3 46°; N1-S2-C5-C6 82°,0.28

18
NS(=O)(=O)c1cc(Br)c2nnsc2c1 conformer 1, 0.00 kcal/mol
N 0.3613 -2.6140 1.4524
S 0.1363 -1.0997 2.0358
O -1.1437 -1.0423 2.6617
O 1.3382 -0.7377 2.7114
C 0.0373 -0.1168 0.5689
C 1.2281 0.1569 -0.1318
C 1.1827 0.9203 -1.2740
Br 2.7444 1.3016 -2.2337
C -0.0563 1.4188 -1.7137
N -0.2628 2.1980 -2.8314
N -1.4781 2.5240 -3.0066
S -2.5175 1.9014 -1.7987
C -1.2249 1.1379 -0.9897
C -1.1939 0.3579 0.1736
H 1.2106 -3.0254 1.8104
H -0.4533 -3.1972 1.5745
H 2.1693 -0.2215 0.2385
H -2.0777 0.1379 0.7525

18
NS(=O)(=O)c1cc(Br)c2nnsc2c1 conformer 2, 0.28 kcal/mol
N -2.9352 1.0142 0.2792
S -2.2781 -0.4492 0.5667
O -2.4054 -0.6698 1.9660
O -2.8219 -1.3274 -0.4121
C -0.5451 -0.3008 0.2196
C 0.2919 0.2444 1.2128
C 1.6350 0.4027 0.9587
Br 2.7773 1.1226 2.2554
C 2.1449 0.0061 -0.2892
N 3.4607 0.0971 -0.6896
N 3.6661 -0.3402 -1.8639
S 2.2448 -0.9235 -2.6187
C 1.2910 -0.5499 -1.2547
C -0.0782 -0.7126 -1.0111
H -2.6550 1.7331 0.9288
H -2.9216 1.2942 -0.6898
H -0.1212 0.5112 2.1745
H -0.7500 -1.1523 -1.7329

COC(Cc1ccccc1)(OC)SC

conformer,shape,ΔE (kcal/mol)
1,C1-O2-C3-C4 -173°; O2-C3-C4-C5 -69°; C3-C4-C5-C6 76°; O2-C3-O11-C12 -64°; O2-C3-S13-C14 40°,0.00
2,C1-O2-C3-C4 -175°; O2-C3-C4-C5 -170°; C3-C4-C5-C6 -46°; O2-C3-O11-C12 -61°; O2-C3-S13-C14 62°,0.68
3,C1-O2-C3-C4 65°; O2-C3-C4-C5 63°; C3-C4-C5-C6 99°; O2-C3-O11-C12 -56°; O2-C3-S13-C14 -34°,0.90
4,C1-O2-C3-C4 -71°; O2-C3-C4-C5 179°; C3-C4-C5-C6 -103°; O2-C3-O11-C12 -51°; O2-C3-S13-C14 154°,1.05
5,C1-O2-C3-C4 -59°; O2-C3-C4-C5 -169°; C3-C4-C5-C6 -78°; O2-C3-O11-C12 63°; O2-C3-S13-C14 -24°,1.25